Calculated electron affinities of radicals (isolated molecules, 298.15 K, from a machine-learned potential, ±0.02 eV)

| radical | anion | electron affinity (eV) |
| --- | --- | --- |
| N[N]C1CCCNC1 | N[N-]C1CCCNC1 | 0.177 |
| [NH]NC1CCCNCC1 | [NH-]NC1CCCNCC1 | 0.191 |
| [NH]NC1CCOCC1 | [NH-]NC1CCOCC1 | 0.209 |
| [NH]NC1CCCSCC1 | [NH-]NC1CCCSCC1 | 0.229 |
| N[N]C1CCOCC1 | N[N-]C1CCOCC1 | 0.246 |
| N[N]C1CCCNCC1 | N[N-]C1CCCNCC1 | 0.260 |
| [NH]NC1CCSCC1 | [NH-]NC1CCSCC1 | 0.269 |
| [NH]NC1CCOC1 | [NH-]NC1CCOC1 | 0.274 |
| N[N]C1CCSCC1 | N[N-]C1CCSCC1 | 0.372 |
| N[N]C1CCOC1 | N[N-]C1CCOC1 | 0.375 |
| [NH]NC1CCCCS1 | [NH-]NC1CCCCS1 | 0.393 |
| N[N]C1CCCSCC1 | N[N-]C1CCCSCC1 | 0.412 |
| [NH]NC1CCCCCN1 | [NH-]NC1CCCCCN1 | 0.442 |
| N[N]C1CCCCCN1 | N[N-]C1CCCCCN1 | 0.494 |
| N[N]C1CCCCC1O | N[N-]C1CCCCC1O | 0.590 |
| N[N]C1CCCCCO1 | N[N-]C1CCCCCO1 | 0.614 |
| NNC1CCC[N]CC1 | NNC1CCC[N-]CC1 | 0.907 |
| N[N]C1CCSC1NO | N[N-]C1CCSC1NO | 0.941 |
| NNC1CCC[N]C1 | NNC1CCC[N-]C1 | 0.997 |
| NNC1CCSC1N[O] | NNC1CCSC1N[O-] | 1.138 |
| NNC1CCCCC[N]1 | NNC1CCCCC[N-]1 | 1.304 |
| NNC1CCCCC1[O] | NNC1CCCCC1[O-] | 2.195 |